# Acidities, computed (isolated molecules, 298.15 K, ±0.02 eV)

## O=NOCC(O)CCc1ccccc1

| ion formed | atom | deprotonation enthalpy (eV) |
| --- | --- | --- |
| O=NOCC([O-])CCc1ccccc1 | O | 15.621 |

## COC(=O)C(CN)CS(C)=O

| ion formed | atom | deprotonation enthalpy (eV) |
| --- | --- | --- |
| COC(=O)[C-](CN)CS(C)=O | C | 15.533 |
| COC(=O)C([CH-]S(C)=O)CN | C | 15.949 |
| [CH2-]S(=O)CC(CN)C(=O)OC | C | 16.114 |
| COC(=O)C(C[NH-])CS(C)=O | N | 16.431 |

## COC1CCCCC1C=Cn1cnc(S(C)(=O)=O)n1

| ion formed | atom | deprotonation enthalpy (eV) |
| --- | --- | --- |
| [CH2-]S(=O)(=O)c1ncn(C=CC2CCCCC2OC)n1 | C | 15.654 |

## C#CCC(O)CCC

| ion formed | atom | deprotonation enthalpy (eV) |
| --- | --- | --- |
| C#CCC([O-])CCC | O | 15.983 |
| [C-]#CCC(O)CCC | C | 16.150 |

## C#CCSCN(C)C

| ion formed | atom | deprotonation enthalpy (eV) |
| --- | --- | --- |
| [C-]#CCSCN(C)C | C | 16.047 |

## CC(=O)OCC(C)C1CC1

| ion formed | atom | deprotonation enthalpy (eV) |
| --- | --- | --- |
| [CH2-]C(=O)OCC(C)C1CC1 | C | 16.072 |

## COC(=O)c1cc2cccc(N(C)C)c2[nH]1

| ion formed | atom | deprotonation enthalpy (eV) |
| --- | --- | --- |
| COC(=O)c1cc2cccc(N(C)C)c2[n-]1 | N | 14.914 |